A distorted molecule, calculated positions (Å) and forces (kcal/mol/Å, ±0.2). Atoms in the order of the SMILES, hydrogens last

# CC(=O)N[C@H]1C(=O)NC(=O)[C@H]1C#N

Energy above the relaxed shape: 98.4 kcal/mol

atom x y z Fx Fy Fz
C1 1.718 -0.431 -2.751 -239.0 123.6 -41.0
C2 0.493 -0.599 -1.595 183.4 34.7 -105.5
O3 -0.517 -1.000 -1.962 -139.0 -48.7 -18.1
N4 0.890 -0.281 -0.406 -259.2 -73.3 21.1
C5 -0.132 -0.489 0.621 -15.3 -49.2 -56.8
C6 0.457 -0.189 1.948 -33.9 -4.3 -28.0
O7 1.608 -0.272 2.175 51.8 -2.0 27.1
N8 -0.563 0.187 2.795 47.0 -5.9 -1.2
C9 -1.631 0.531 2.081 -167.8 4.0 -60.5
O10 -2.809 0.755 2.372 45.2 7.3 44.2
C11 -1.591 0.326 0.491 139.2 -30.3 53.1
C12 -1.242 1.568 -0.145 -45.9 -99.9 41.0
N13 -1.073 2.593 -0.552 26.4 110.1 -47.1
H14 1.035 -0.481 -3.811 49.8 1.9 68.1
H15 2.155 0.518 -2.697 16.1 31.4 2.8
H16 2.331 -1.121 -2.716 135.7 -156.4 8.6
H17 1.668 0.018 -0.207 232.5 89.6 58.0
H18 -0.373 -1.633 0.516 1.4 46.6 16.2
H19 -0.283 0.282 3.752 -19.7 11.0 13.0
H20 -2.318 -0.337 0.049 -8.7 9.8 5.1